## Interaction energies, calculated (gas phase, molecules kept rigid in the shapes that they have in contact, zero with the same shapes far apart, machine-learned potential, ±0.1 kcal/mol)

### C=C(C)CCCl and toluene, Cc1ccccc1, C···C

distance (Å)	interaction energy (kcal/mol)
3.11	-2.6
3.31	-5.2
3.51	-5.8
3.71	-5.4
3.91	-4.8
4.21	-3.7
4.51	-2.8
5.01	-1.7
5.51	-1.0
6.51	-0.4
7.51	-0.2
9.51	-0.1

### furan, c1ccoc1 and hydroxylamine, NO, C···O

distance (Å)	interaction energy (kcal/mol)
2.86	-0.9
3.06	-3.3
3.26	-3.8
3.46	-3.6
3.66	-3.0
3.96	-2.2
4.26	-1.6
4.76	-0.9
5.26	-0.6
6.26	-0.2
7.26	-0.1
9.26	0.0